Computed electron affinities of radicals (gas phase, 298.15 K, machine-learned potential, ±0.5 kcal/mol)

radical: anion; electron affinity (kcal/mol)
[O]Cc1ncc(O)cn1: [O-]Cc1ncc(O)cn1; 46.4
[O]c1cnc(CO)nc1: [O-]c1cnc(CO)nc1; 70.3
[O]Cc1ncc(S)cn1: [O-]Cc1ncc(S)cn1; 51.7
OCc1ncc([S])cn1: OCc1ncc([S-])cn1; 69.7
[O]c1cnc(Br)nc1: [O-]c1cnc(Br)nc1; 73.8
[O]c1cnc(F)nc1: [O-]c1cnc(F)nc1; 69.5
[O]c1ncc(S)cn1: [O-]c1ncc(S)cn1; 75.8
Oc1ncc([S])cn1: Oc1ncc([S-])cn1; 62.7
[S]c1cnc(S)nc1: [S-]c1cnc(S)nc1; 66.6
[S]c1ncc(S)cn1: [S-]c1ncc(S)cn1; 69.3